## Bond dissociation enthalpy by substituent (computed, isolated molecules, 298.15 K, from a machine-learned potential, ±0.5 kcal/mol)

substituent: molecule; product; bond dissociation enthalpy (kcal/mol)
- amino: NCC(=O)CON=O; N[CH]C(=O)CON=O + [H]; 74.4
- dimethylamino: CN(C)CC(=O)CON=O; CN(C)[CH]C(=O)CON=O + [H]; 76.3
- mercapto: O=NOCC(=O)CS; O=NOCC(=O)[CH]S + [H]; 80.1
- phenyl: O=NOCC(=O)Cc1ccccc1; O=NOCC(=O)[CH]c1ccccc1 + [H]; 84.1
- fluoro: O=NOCC(=O)CF; O=NOCC(=O)[CH]F + [H]; 91.4
- bromo: O=NOCC(=O)CBr; O=NOCC(=O)[CH]Br + [H]; 92.0
- H: CC(=O)CON=O; [CH2]C(=O)CON=O + [H]; 96.0